Calculated acidities (isolated molecules, 298.15 K, ±0.4 kcal/mol)

CN(C)CCCN

ion formed: atom | deprotonation enthalpy (kcal/mol)
CN(C)CCC[NH-]: N | 396.2

CN(C)CCCO

CN(C)CCC[O-]: O | 378.3

CN(C)CC[N+](=O)[O-]

CN(C)C[CH-][N+](=O)[O-]: C | 352.9